Electron affinities of radicals (calculated, isolated molecules, 298.15 K, machine-learned potential, ±1.9 kJ/mol)

| radical | anion | electron affinity (kJ/mol) |
| --- | --- | --- |
| CC[C](C)S(C)(=O)=O | CC[C-](C)S(C)(=O)=O | 168.1 |
| [CH2]S(=O)(=O)C(C)CC | [CH2-]S(=O)(=O)C(C)CC | 216.2 |
| CC[C](C)S(C)=O | CC[C-](C)S(C)=O | 126.6 |
| [CH2]S(=O)C(C)CC | [CH2-]S(=O)C(C)CC | 165.6 |